# Geometry, calculated (gas phase, Å, at the energy minimum)

46
C16H22N6O2
C -1.365 -0.908 -2.865
N 0.518 2.351 2.064
H 0.727 -4.198 -1.754
H 1.510 -1.285 -1.517
H -1.104 -2.561 -0.801
H -0.538 1.397 -2.202
C 0.126 4.239 3.462
H -2.199 -1.616 -2.841
C -1.015 -0.523 -1.423
H 0.863 0.591 -1.577
H 1.983 -3.326 -2.594
N 0.188 5.576 3.802
C 0.005 -2.994 -3.385
H -1.189 1.201 0.503
H -1.996 -2.751 1.425
H 2.199 0.398 1.972
C -0.194 0.779 -1.372
N -0.338 5.701 4.928
H 0.403 -3.508 -4.262
H -0.006 1.860 2.772
N -1.289 -2.084 1.675
H 1.947 -0.133 0.325
C 0.974 -2.154 -1.136
O 1.133 4.424 1.336
N -1.128 -1.762 2.970
C 1.439 0.267 1.201
H -1.745 -0.010 -3.358
C -0.111 -0.907 2.958
H 0.245 -0.493 3.888
H -0.594 -1.474 -4.767
N -0.446 3.539 4.394
C -0.419 -1.719 -0.637
H -0.599 2.628 -0.318
H -1.970 -0.291 -0.939
H 0.656 -0.939 -3.673
O -0.763 4.426 5.355
C 0.964 -3.236 -2.213
H 1.558 -2.519 -0.290
H -0.958 -3.467 -3.177
C -0.414 -1.473 0.842
H 1.655 2.238 0.368
C -0.351 1.594 -0.076
C 0.383 -0.685 1.654
C 0.644 3.688 2.169
C 0.873 1.644 0.841
C -0.264 -1.528 -3.728

Structure: O=C(N[C@@H]1CC[C@H]2CCCCC[C@H]2c2[nH]ncc2C1)c1nnon1

39
C15H17N3O2S2
O -0.965 2.938 -1.146
H 1.496 -2.968 4.253
C -1.873 0.847 -1.844
H 0.928 -1.304 0.916
H 2.513 -1.690 0.276
C -3.296 -0.805 -3.424
H 2.037 0.500 -0.397
C -4.117 -1.320 -4.476
C 0.136 1.849 1.182
H -4.470 -2.324 -4.647
S 0.094 0.887 2.727
H 2.378 1.351 3.270
C -3.190 0.543 -3.742
N -4.456 -0.389 -5.317
H 3.186 -2.653 2.468
H 1.754 -3.448 1.821
H -2.352 2.480 -3.152
C -2.650 -1.277 -2.279
C 2.130 -2.507 2.230
N -1.952 -0.460 -1.507
H 3.432 1.339 0.236
H -0.427 2.766 1.355
N -0.550 1.111 0.137
C 1.372 -2.185 3.506
C -2.465 1.425 -2.955
H 0.306 -2.070 3.308
C 1.563 2.210 0.789
C 2.522 -0.049 1.639
H 1.504 2.840 -0.099
H -0.762 0.132 0.251
H -2.698 -2.317 -1.984
C 1.983 -1.406 1.187
O -3.872 0.812 -4.866
H 3.573 -0.189 1.907
S 1.989 -0.686 4.304
C 2.431 0.992 0.494
C -1.085 1.742 -0.924
H 1.995 2.820 1.585
C 1.855 0.462 2.919

Structure: O=C(N[C@@H]1CC[C@@H]2CCCS[C@@H]2S1)c1cc2oncc2cn1

39
C15H17N3O2S2
H -1.574 -0.325 2.925
C -2.853 1.192 3.751
H 0.362 -5.064 -4.941
H 3.684 -1.304 -2.792
C -1.474 0.676 3.360
H -0.091 0.381 -1.221
N 0.314 -1.418 -2.413
H -0.617 2.570 2.790
H -1.677 0.728 0.620
C 1.510 1.828 1.156
C 2.336 -2.806 -3.645
N 2.364 -4.635 -4.912
C 1.129 -4.398 -4.582
H 0.529 -0.021 1.649
C -1.527 1.715 1.071
N 0.803 0.767 -0.958
C 1.019 -3.231 -3.762
C 1.607 -1.033 -2.322
C 0.892 2.018 -0.225
H -0.855 0.567 4.253
H 2.488 1.365 1.015
C 1.894 0.203 -1.510
H -2.763 2.172 4.222
H 1.667 2.816 1.591
H -1.024 -2.780 -3.176
C 0.019 -2.497 -3.120
O 3.031 0.630 -1.379
H -3.301 0.516 4.483
O 3.154 -3.627 -4.321
S -0.729 2.806 -0.142
C 0.651 0.978 2.080
C -3.776 1.300 2.549
C 2.679 -1.678 -2.913
H 1.174 0.843 3.029
H -4.759 1.677 2.831
S -3.156 2.469 1.319
H 1.510 2.709 -0.801
C -0.730 1.568 2.364
H -3.914 0.325 2.078

Structure: O=C(N[C@@H]1CC[C@@H]2CCCS[C@H]2S1)c1cc2oncc2cn1

39
C15H17N3O2S2
H 0.212 2.738 1.432
C 1.885 2.192 -0.746
O -1.606 -6.827 0.779
C -0.328 -2.083 0.634
H -1.162 -1.084 -0.906
H 0.574 0.191 1.132
C -0.932 1.425 0.184
N -2.469 -7.574 -0.049
C 0.071 0.285 0.171
H -3.137 -4.040 -2.280
C -2.513 -4.195 -1.410
N -0.570 -0.971 -0.096
H 2.420 5.823 0.932
H 0.400 5.288 -0.350
H 1.536 4.546 1.752
H -0.224 -4.529 1.690
H -1.673 1.206 0.957
C 2.112 4.778 0.855
H -3.612 -7.147 -1.694
C -0.875 -4.489 0.832
C 0.727 3.184 -0.615
H -1.452 1.446 -0.778
C -2.405 -5.442 -0.791
S 1.336 0.515 -1.131
C 1.252 4.607 -0.394
C -2.927 -6.764 -0.956
C -1.584 -5.566 0.321
S 2.957 2.135 0.719
N -1.850 -3.147 -0.947
C -1.061 -3.303 0.140
H 1.844 4.900 -1.267
O 0.394 -2.132 1.613
H 2.503 2.473 -1.603
H 3.976 4.164 -0.046
H 3.955 4.016 1.710
H -1.054 3.541 0.516
C 3.352 3.900 0.811
H 0.209 3.168 -1.580
C -0.279 2.774 0.458

Structure: O=C(N[C@@H]1CC[C@H]2CCCS[C@H]2S1)c1cc2oncc2cn1